**Computed reaction thermochemistry (gas phase, 298.15 K, machine-learned potential, ±0.04 eV)**

reaction,type,reaction enthalpy (eV),Gibbs energy of reaction (eV),log10 K
C=Cc1cccc(C(=O)CC(=O)OC)c1 + ClCl → C=Cc1cccc(C(=O)CC(=O)OCCl)c1 + Cl,chlorination of a saturated carbon,-1.194,-1.156,19.5
C=Cc1cccc(C(=O)CC(=O)OC)c1 + CN → C=Cc1cccc(C(CC(=O)OC)=NC)c1 + O,imine formation with methylamine,-0.029,0.031,-0.5
C=Cc1cccc(C(=O)CC(=O)OC)c1 + Cl → COC(=O)CC(=O)c1cccc(CCCl)c1,addition of hydrogen chloride to the C=C bond,-0.523,-0.062,1.1
C=Cc1cccc(C(=O)CC(=O)OC)c1 + Cl → COC(=O)CC(=O)c1cccc(C(C)Cl)c1,addition of hydrogen chloride to the C=C bond,-0.607,-0.133,2.3
C=Cc1cccc(C(=O)CC(C)C)c1 + C#N → C=Cc1cccc(C(O)(C#N)CC(C)C)c1,addition of hydrogen cyanide to the carbonyl group,-0.328,0.170,-2.9
C=Cc1cccc(C(=O)CC(C)C)c1 + O → CC(C)CC(=O)c1cccc(C(C)O)c1,addition of water to the C=C bond,-0.432,0.059,-1.0
C=Cc1cccc(C(=O)CC(C)C)c1 + ClCl → C=Cc1ccc(Cl)c(C(=O)CC(C)C)c1 + Cl,chlorination of the aromatic ring,-1.101,-1.077,18.2
C=Cc1cccc(C(=O)CC(C)C)c1 + [H][H] → CCc1cccc(C(=O)CC(C)C)c1,hydrogenation of the C=C bond,-1.231,-0.857,14.5
C=Cc1cccc(C(=O)CC(F)(F)F)c1 + O[N+](=O)[O-] → C=Cc1cc(C(=O)CC(F)(F)F)ccc1[N+](=O)[O-] + O,nitration of the aromatic ring with nitric acid,-1.088,-1.003,16.9
C=Cc1cccc(C(=O)CC(F)(F)F)c1 + Cl → O=C(CC(F)(F)F)c1cccc(CCCl)c1,addition of hydrogen chloride to the C=C bond,-0.557,-0.077,1.3
C=Cc1cccc(C(=O)CC(F)(F)F)c1 + ClCl → C=Cc1cccc(C(=O)CC(F)(F)F)c1Cl + Cl,chlorination of the aromatic ring,-1.061,-1.024,17.3
C=Cc1cccc(C(=O)CC(F)(F)F)c1 + C → C=C + Cc1cccc(C(=O)CC(F)(F)F)c1,exchange of groups with methane,0.285,0.220,-3.7
C=Cc1cccc(C(=O)CC2CC2)c1 + ClCl → C=Cc1cccc(C(=O)C(Cl)C2CC2)c1 + Cl,chlorination of a saturated carbon,-1.220,-1.183,20.0
C=Cc1cccc(C(=O)CC2CC2)c1 + O → C=Cc1cccc(C(O)(O)CC2CC2)c1,hydration of the carbonyl group,-0.210,0.309,-5.2
C=Cc1cccc(C(=O)CC2CC2)c1 + CN → C=Cc1cccc(C(CC2CC2)=NC)c1 + O,imine formation with methylamine,0.020,0.073,-1.2
C=Cc1cccc(C(=O)CC2CC2)c1 + O → O=C(CC1CC1)c1cccc(CCO)c1,addition of water to the C=C bond,-0.323,0.170,-2.9
C=Cc1cccc(C(=O)CC=O)c1 + OO → C=Cc1cccc(C(=O)CC(=O)O)c1 + O,oxidation of the C(=O)-H group with hydrogen peroxide,-3.819,-3.746,63.3
C=Cc1cccc(C(=O)CC=O)c1 + C → C=Cc1cccc(C(C)=O)c1 + CC=O,exchange of groups with methane,0.022,-0.086,1.5
C=Cc1cccc(C(=O)CC=O)c1 + CN → C=Cc1cccc(C(=O)CC=NC)c1 + O,imine formation with methylamine,-0.279,-0.207,3.5
C=Cc1cccc(C(=O)CC=O)c1 + NO → C=Cc1cccc(C(=O)CC=NO)c1 + O,oxime formation,-0.599,-0.517,8.7
C=Cc1cccc(C(=O)CCO)c1 + Cl → CC(Cl)c1cccc(C(=O)CCO)c1,addition of hydrogen chloride to the C=C bond,-0.598,-0.123,2.1
C=Cc1cccc(C(=O)CCO)c1 + O[N+](=O)[O-] → C=Cc1cccc(C(=O)CCO)c1[N+](=O)[O-] + O,nitration of the aromatic ring with nitric acid,-0.927,-0.857,14.5
C=Cc1cccc(C(=O)CCO)c1 + O → CC(O)c1cccc(C(=O)CCO)c1,addition of water to the C=C bond,-0.423,0.070,-1.2
C=Cc1cccc(C(=O)CCO)c1 + ClCl → C=Cc1cccc(C(=O)CC(O)Cl)c1 + Cl,chlorination of a saturated carbon,-1.428,-1.380,23.3